Conformers, computed (gas phase, atoms numbered as in the SMILES, hydrogens last, ±0.1 kcal/mol)

COc1nnc(C(=O)CNS(=O)(=O)[C@H]2CO[C@H]3NC[C@@H]3C2)nc1N

conformer: shape | ΔE (kcal/mol)
1: C1-O2-C3-N4 1°; N5-C6-C7-O8 153°; C6-C7-C9-N10 -36°; C7-C9-N10-S11 -60°; C9-N10-S11-O12 22°; S11 on C14 axial; N18 on C17 equatorial; C19 on C20 equatorial; hydrogen bond N10-H···N5 2.23 Å | 0.00
2: C1-O2-C3-N4 -1°; N5-C6-C7-O8 179°; C6-C7-C9-N10 -178°; C7-C9-N10-S11 -137°; C9-N10-S11-O12 11°; S11 on C14 axial; N18 on C17 equatorial; C19 on C20 equatorial; hydrogen bond N10-H···O8 2.11 Å | 0.00
3: C1-O2-C3-N4 -1°; N5-C6-C7-O8 -177°; C6-C7-C9-N10 -175°; C7-C9-N10-S11 -145°; C9-N10-S11-O12 154° | 1.00
4: C1-O2-C3-N4 0°; N5-C6-C7-O8 12°; C6-C7-C9-N10 176°; C7-C9-N10-S11 146°; C9-N10-S11-O12 -10° | 2.63
5: C1-O2-C3-N4 0°; N5-C6-C7-O8 4°; C6-C7-C9-N10 176°; C7-C9-N10-S11 146°; C9-N10-S11-O12 -150° | 2.90

COc1nnc(C(=O)CNS(=O)(=O)[C@H]2CO[C@@H]3NC[C@@H]3C2)nc1N

1: C1-O2-C3-N4 1°; N5-C6-C7-O8 -177°; C6-C7-C9-N10 179°; C7-C9-N10-S11 147°; C9-N10-S11-O12 -22° | 0.00
2: C1-O2-C3-N4 0°; N5-C6-C7-O8 -179°; C6-C7-C9-N10 60°; C7-C9-N10-S11 156°; C9-N10-S11-O12 21°; hydrogen bond N10-H···N5 2.25 Å | 0.69
3: C1-O2-C3-N4 0°; N5-C6-C7-O8 8°; C6-C7-C9-N10 177°; C7-C9-N10-S11 147°; C9-N10-S11-O12 -150° | 0.81
4: C1-O2-C3-N4 0°; N5-C6-C7-O8 -6°; C6-C7-C9-N10 -176°; C7-C9-N10-S11 -147°; C9-N10-S11-O12 150° | 2.52
5: C1-O2-C3-N4 0°; N5-C6-C7-O8 178°; C6-C7-C9-N10 177°; C7-C9-N10-S11 136°; C9-N10-S11-O12 -145° | 3.26

CC(=O)OCNC(=O)NCC#N

1: C1-C2-O4-C5 -178°; C2-O4-C5-N6 82°; O4-C5-N6-C7 -115°; C5-N6-C7-O8 -161°; N6-C7-N9-C10 174°; hydrogen bond N9-H···O3 1.91 Å | 0.00
2: C1-C2-O4-C5 -179°; C2-O4-C5-N6 -67°; O4-C5-N6-C7 -81°; C5-N6-C7-O8 -10°; N6-C7-N9-C10 167° | 0.09
3: C1-C2-O4-C5 -179°; C2-O4-C5-N6 -67°; O4-C5-N6-C7 -87°; C5-N6-C7-O8 -13°; N6-C7-N9-C10 -170° | 0.29
4: C1-C2-O4-C5 -178°; C2-O4-C5-N6 -68°; O4-C5-N6-C7 -88°; C5-N6-C7-O8 -12°; N6-C7-N9-C10 -173° | 1.04
5: C1-C2-O4-C5 -176°; C2-O4-C5-N6 179°; O4-C5-N6-C7 -80°; C5-N6-C7-O8 -10°; N6-C7-N9-C10 168° | 3.20

C[Si](C)(C)[C@](N)(Cl)OC(=O)c1nnn(COC=O)n1

1: C1-Si2-C5-N6 179°; Si2-C5-N6-H29 -174°; Si2-C5-O8-C9 -175°; C5-O8-C9-O10 0°; O8-C9-C11-N12 1°; hydrogen bond N6-H···O10 2.17 Å | 0.00
2: C1-Si2-C5-N6 177°; Si2-C5-N6-H29 -174°; Si2-C5-O8-C9 -175°; C5-O8-C9-O10 1°; O8-C9-C11-N12 3°; hydrogen bond N6-H···O10 2.18 Å | 0.11
3: C1-Si2-C5-N6 -62°; Si2-C5-N6-H29 -173°; Si2-C5-O8-C9 -175°; C5-O8-C9-O10 1°; O8-C9-C11-N12 2°; hydrogen bond N6-H···O10 2.18 Å | 0.22
4: C1-Si2-C5-N6 -63°; Si2-C5-N6-H29 -173°; Si2-C5-O8-C9 -176°; C5-O8-C9-O10 1°; O8-C9-C11-N12 178°; hydrogen bond N6-H···O10 2.18 Å | 0.37
5: C1-Si2-C5-N6 90°; Si2-C5-N6-H29 60°; Si2-C5-O8-C9 -63°; C5-O8-C9-O10 1°; O8-C9-C11-N12 -172° | 2.07

[N-]=[N+]=CCCC(=O)O

1: N2-C3-C4-C5 105°; C3-C4-C5-C6 63°; C4-C5-C6-O7 8°; C5-C6-O8-H14 -179° | 0.00
2: N2-C3-C4-C5 100°; C3-C4-C5-C6 -68°; C4-C5-C6-O7 -17°; C5-C6-O8-H14 178° | 0.32
3: N2-C3-C4-C5 -104°; C3-C4-C5-C6 -180°; C4-C5-C6-O7 -3°; C5-C6-O8-H14 179° | 0.96
4: N2-C3-C4-C5 0°; C3-C4-C5-C6 180°; C4-C5-C6-O7 -1°; C5-C6-O8-H14 180° | 1.40
5: N2-C3-C4-C5 -95°; C3-C4-C5-C6 -179°; C4-C5-C6-O7 -105°; C5-C6-O8-H14 -178° | 1.85

C1C[C@H]2[C@H]3CNCN[C@H]3CCN[C@H]2C1

1: C3 on C4 equatorial; C10 on C9 axial | 0.00
2: differs in other angles | 5.62